**Enthalpies of isomers of C20H30N2S, calculated (gas phase, 298.15 K, ±1 kcal/mol)**

isomer	enthalpy above the lowest of these (kcal/mol)
C1CCCC(C[C@H]2CCCCc3c(nnc4c3CCS4)C2)CC1	0.0
C=Cc1cccc(CCC[C@H]2[C@H]3C[C@H](N(C)C)S[C@@H]23)c1N(C)C	38.9
C(=N/c1ccc(N[C@H]2CCCCCS2)cc1)/C1CCCCCC1	0.8
C#C[C@H]1[C@H]2CCCC[C@@H]2CC[C@H]1SC[C@@H](C#C)N1CCCNC1	66.5